**Computed proton affinities (gas phase, 298.15 K, machine-learned potential, ±0.6 kcal/mol)**

CN(C)CCc1cccc(-c2ccccc2)c1:

ion formed: atom | proton affinity (kcal/mol)
C[NH+](C)CCc1cccc(-c2ccccc2)c1: N | 236.3

NC(=O)C1CCCC(N)N1:

NC(=O)C1CCCC(N)[NH2+]1: N | 231.4
NC(=[OH+])C1CCCC(N)N1: O | 218.5